Distorted molecules: calculated positions (Å), displacements from the relaxed shape (Å), forces (eV/Å, ±0.009) and work on the way back, half of force times distance (eV); atoms in the order of the SMILES, hydrogens last

CN(CCc1ccccc1)C(=O)CC(N)=O

C1: at (-1.865, 0.821, 1.179); moved by (0.000, 0.000, 0.000); force (0.019, -0.001, 0.002); work (0.000)
N2: at (-0.689, 1.393, 0.539); moved by (0.000, 0.000, 0.000); force (0.010, 0.001, 0.050); work (0.000)
C3: at (-0.734, 1.531, -0.913); moved by (0.000, 0.000, 0.000); force (0.025, -0.019, 0.010); work (0.000)
C4: at (0.040, 0.446, -1.670); moved by (0.000, 0.000, 0.000); force (0.001, 0.004, 0.007); work (0.000)
C5: at (-0.401, -0.935, -1.272); moved by (0.000, 0.000, 0.000); force (-0.014, -0.015, -0.011); work (0.000)
C6: at (-1.566, -1.490, -1.804); moved by (0.000, 0.000, 0.000); force (0.016, -0.014, 0.015); work (0.000)
C7: at (-2.020, -2.733, -1.379); moved by (0.000, 0.000, 0.000); force (-0.008, 0.024, -0.014); work (0.000)
C8: at (-1.313, -3.439, -0.411); moved by (0.000, 0.000, 0.000); force (0.013, 0.014, -0.002); work (0.000)
C9: at (-0.146, -2.899, 0.118); moved by (0.000, 0.000, 0.000); force (0.012, 0.003, 0.017); work (0.000)
C10: at (0.308, -1.656, -0.313); moved by (0.000, 0.000, 0.000); force (-0.025, -0.016, -0.003); work (0.000)
C11: at (0.384, 1.694, 1.304); moved by (0.000, 0.000, 0.000); force (-0.097, -0.106, -0.128); work (0.000)
O12: at (0.406, 1.518, 2.521); moved by (0.000, 0.000, 0.000); force (0.025, 0.024, 0.018); work (0.000)
C13: at (1.622, 2.247, 0.625); moved by (0.000, 0.000, 0.000); force (-1.669, -4.854, -3.266); work (0.000)
C14: at (2.764, 1.236, 0.657); moved by (0.000, 0.000, 0.000); force (-0.057, -0.085, -0.078); work (0.000)
N15: at (3.047, 0.749, 1.884); moved by (0.000, 0.000, 0.000); force (0.030, -0.003, 0.011); work (0.000)
O16: at (3.370, 0.929, -0.354); moved by (0.000, 0.000, 0.000); force (0.034, -0.013, -0.013); work (0.000)
H17: at (-2.060, -0.174, 0.781); moved by (0.000, 0.000, 0.000); force (0.001, -0.005, 0.001); work (0.000)
H18: at (-1.681, 0.759, 2.245); moved by (0.000, 0.000, 0.000); force (-0.003, 0.003, -0.009); work (0.000)
H19: at (-2.730, 1.456, 0.992); moved by (0.000, 0.000, 0.000); force (-0.018, 0.008, 0.001); work (0.000)
H20: at (-1.787, 1.477, -1.186); moved by (0.000, 0.000, 0.000); force (-0.020, 0.003, -0.008); work (0.000)
H21: at (-0.383, 2.518, -1.208); moved by (0.000, 0.000, 0.000); force (0.004, 0.013, -0.006); work (0.000)
H22: at (-0.130, 0.603, -2.737); moved by (0.000, 0.000, 0.000); force (-0.004, 0.004, -0.010); work (0.000)
H23: at (1.110, 0.559, -1.494); moved by (0.000, 0.000, 0.000); force (0.000, 0.001, 0.005); work (0.000)
H24: at (-2.120, -0.944, -2.557); moved by (0.000, 0.000, 0.000); force (-0.003, 0.003, -0.006); work (0.000)
H25: at (-2.923, -3.150, -1.803); moved by (0.000, 0.000, 0.000); force (0.002, -0.002, 0.000); work (0.000)
H26: at (-1.664, -4.404, -0.079); moved by (0.000, 0.000, 0.000); force (-0.004, -0.018, 0.009); work (0.000)
H27: at (0.413, -3.446, 0.865); moved by (0.000, 0.000, 0.000); force (-0.003, 0.009, -0.012); work (0.000)
H28: at (1.222, -1.243, 0.095); moved by (0.000, 0.000, 0.000); force (0.014, 0.005, 0.005); work (0.000)
H29: at (1.886, 3.013, 1.138); moved by (-0.036, -0.105, -0.070); force (1.763, 5.099, 3.432); work (0.420)
H30: at (1.487, 2.541, -0.408); moved by (0.000, 0.000, 0.000); force (-0.023, -0.081, -0.024); work (0.000)
H31: at (3.732, 0.018, 1.952); moved by (0.000, 0.000, 0.000); force (-0.004, 0.015, -0.002); work (0.000)
H32: at (2.380, 0.899, 2.626); moved by (0.000, 0.000, 0.000); force (-0.017, 0.000, 0.014); work (0.000)

Sum of the work: 0.420 eV. Energy above the relaxed shape: 0.368 eV

C[Si](C)(C)[C@@H]1C(=O)NC(=O)[C@H]1S

C1: at (-0.067, -1.892, 1.981); moved by (0.000, 0.000, 0.000); force (-0.049, -0.023, 0.016); work (0.000)
Si2: at (-0.444, -0.341, 1.031); moved by (0.000, 0.000, 0.000); force (0.043, 0.167, -0.091); work (0.000)
C3: at (-2.274, 0.016, 1.027); moved by (0.000, 0.000, 0.000); force (-0.710, 2.873, -1.702); work (0.000)
C4: at (0.520, 1.113, 1.692); moved by (0.000, 0.000, 0.000); force (-0.012, -0.018, 0.008); work (0.000)
C5: at (0.081, -0.590, -0.785); moved by (0.000, 0.000, 0.000); force (-0.044, -0.015, 0.003); work (0.000)
C6: at (1.574, -0.759, -0.879); moved by (0.000, 0.000, 0.000); force (0.001, 0.049, -0.031); work (0.000)
O7: at (2.251, -1.658, -0.446); moved by (0.000, 0.000, 0.000); force (0.020, -0.040, 0.021); work (0.000)
N8: at (2.083, 0.359, -1.530); moved by (0.000, 0.000, 0.000); force (0.013, 0.011, 0.008); work (0.000)
C9: at (1.125, 1.236, -1.990); moved by (0.000, 0.000, 0.000); force (0.001, -0.017, -0.002); work (0.000)
O10: at (1.331, 2.284, -2.547); moved by (0.000, 0.000, 0.000); force (0.002, -0.001, 0.001); work (0.000)
C11: at (-0.230, 0.624, -1.670); moved by (0.000, 0.000, 0.000); force (0.008, 0.024, -0.008); work (0.000)
S12: at (-1.022, 0.086, -3.213); moved by (0.000, 0.000, 0.000); force (-0.001, -0.006, 0.004); work (0.000)
H13: at (-0.313, -1.766, 3.037); moved by (0.000, 0.000, 0.000); force (0.004, -0.003, -0.004); work (0.000)
H14: at (-0.646, -2.735, 1.601); moved by (0.000, 0.000, 0.000); force (0.005, 0.000, 0.005); work (0.000)
H15: at (0.989, -2.149, 1.898); moved by (0.000, 0.000, 0.000); force (-0.001, 0.015, -0.013); work (0.000)
H16: at (-2.832, -0.800, 0.565); moved by (0.000, 0.000, 0.000); force (-0.072, 0.145, -0.110); work (0.000)
H17: at (-2.564, 1.117, 0.377); moved by (-0.049, 0.184, -0.109); force (0.841, -3.326, 1.972); work (0.434)
H18: at (-2.639, 0.132, 2.048); moved by (0.000, 0.000, 0.000); force (-0.064, 0.177, -0.071); work (0.000)
H19: at (1.590, 0.905, 1.697); moved by (0.000, 0.000, 0.000); force (0.015, -0.006, 0.003); work (0.000)
H20: at (0.354, 2.016, 1.103); moved by (0.000, 0.000, 0.000); force (-0.009, 0.001, -0.007); work (0.000)
H21: at (0.221, 1.333, 2.719); moved by (0.000, 0.000, 0.000); force (0.001, 0.003, 0.001); work (0.000)
H22: at (-0.395, -1.508, -1.138); moved by (0.000, 0.000, 0.000); force (0.004, 0.010, 0.004); work (0.000)
H23: at (3.070, 0.501, -1.672); moved by (0.000, 0.000, 0.000); force (-0.006, -0.004, -0.002); work (0.000)
H24: at (-0.854, 1.379, -1.195); moved by (0.000, 0.000, 0.000); force (0.002, -0.019, -0.003); work (0.000)
H25: at (-0.959, 1.277, -3.822); moved by (0.000, 0.000, 0.000); force (0.004, 0.003, 0.000); work (0.000)

Sum of the work: 0.434 eV. Energy above the relaxed shape: 0.534 eV

CC(C)(C)[C@@H]1C[C@@H]2CCC[C@H]1C2

C1: at (-0.741, -2.624, -1.081); moved by (0.044, -0.032, -0.054); force (-0.576, 0.459, 3.446); work (0.113)
C2: at (-1.162, -1.159, -0.481); moved by (-0.056, 0.008, 0.087); force (4.420, -0.983, -8.511); work (0.498)
C3: at (-1.572, -1.319, 0.800); moved by (0.041, -0.070, -0.072); force (-2.826, 2.362, 7.782); work (0.421)
C4: at (-2.256, -0.673, -1.480); moved by (-0.030, -0.062, -0.032); force (4.023, 3.189, 1.273); work (0.180)
C5: at (0.224, -0.314, -0.758); moved by (0.062, 0.001, 0.022); force (-2.459, -0.572, -1.299); work (0.091)
C6: at (1.496, -0.683, 0.039); moved by (0.073, 0.008, -0.004); force (-1.381, -2.097, 0.968); work (0.061)
C7: at (2.210, 0.622, 0.128); moved by (0.022, -0.015, -0.115); force (-2.689, 2.142, 4.102); work (0.282)
C8: at (1.860, 1.333, 1.604); moved by (-0.021, 0.072, -0.002); force (-0.067, -5.830, -0.279); work (0.209)
C9: at (0.361, 1.345, 1.844); moved by (-0.011, -0.015, 0.003); force (-0.605, 1.060, 1.016); work (0.003)
C10: at (-0.376, 1.837, 0.629); moved by (0.013, -0.017, 0.022); force (-1.431, -0.053, -2.120); work (0.032)
C11: at (0.049, 1.234, -0.794); moved by (-0.057, 0.006, -0.092); force (3.556, -1.359, 4.963); work (0.334)
C12: at (1.582, 1.555, -0.845); moved by (-0.015, 0.010, -0.005); force (-1.272, 0.577, -0.170); work (-0.013)
H13: at (-1.624, -3.261, -1.019); moved by (0.044, -0.033, -0.076); force (-0.126, -0.160, 0.208); work (0.008)
H14: at (0.020, -3.050, -0.335); moved by (0.015, -0.017, 0.083); force (-0.727, 0.379, -1.581); work (0.074)
H15: at (-0.489, -2.620, -2.106); moved by (-0.032, -0.018, -0.038); force (0.913, 0.261, -0.893); work (0.000)
H16: at (-2.459, -1.943, 0.956); moved by (0.017, -0.026, 0.049); force (0.182, -0.245, -0.364); work (0.004)
H17: at (-2.002, -0.234, 1.275); moved by (-0.069, 0.049, 0.019); force (1.265, -2.678, -1.065); work (0.119)
H18: at (-0.793, -1.689, 1.516); moved by (0.067, -0.031, -0.029); force (-0.618, 0.344, -0.618); work (0.017)
H19: at (-1.851, -0.624, -2.493); moved by (0.052, -0.086, -0.004); force (-0.219, -0.119, 0.129); work (0.001)
H20: at (-2.997, -1.327, -1.358); moved by (0.103, -0.063, 0.052); force (-3.415, -2.246, 0.016); work (0.105)
H21: at (-2.489, 0.350, -1.129); moved by (0.045, -0.031, -0.010); force (-0.530, -0.443, -0.491); work (0.003)
H22: at (0.495, -0.527, -1.827); moved by (0.073, -0.026, 0.002); force (-0.502, -0.159, 0.707); work (0.016)
H23: at (1.179, -1.136, 1.087); moved by (0.010, 0.009, 0.084); force (0.937, 0.899, -1.948); work (0.073)
H24: at (2.075, -1.491, -0.511); moved by (0.045, -0.074, -0.014); force (-0.652, 0.983, 0.710); work (0.056)
H25: at (3.223, 0.526, 0.133); moved by (-0.042, 0.022, -0.002); force (2.842, -0.031, -0.457); work (0.060)
H26: at (2.361, 0.630, 2.365); moved by (0.026, -0.041, -0.041); force (-0.660, 1.115, -0.803); work (0.015)
H27: at (2.298, 2.241, 1.679); moved by (-0.037, -0.015, 0.033); force (1.266, 2.918, -0.004); work (0.045)
H28: at (-0.066, 0.388, 2.102); moved by (-0.065, 0.011, -0.021); force (0.424, -0.545, 0.044); work (0.017)
H29: at (0.075, 1.981, 2.755); moved by (-0.092, -0.036, 0.067); force (0.549, -0.573, -1.256); work (0.057)
H30: at (-0.253, 2.891, 0.485); moved by (0.004, -0.045, -0.028); force (0.316, 0.897, 0.135); work (0.021)
H31: at (-1.473, 1.740, 0.694); moved by (-0.013, 0.051, -0.047); force (0.307, -0.231, 0.416); work (0.018)
H32: at (-0.535, 1.639, -1.538); moved by (-0.058, 0.007, -0.006); force (-1.142, 0.641, -1.738); work (-0.041)
H33: at (1.961, 1.302, -1.769); moved by (0.002, 0.040, 0.061); force (0.688, -0.293, -2.545); work (0.083)
H34: at (1.786, 2.599, -0.678); moved by (-0.044, 0.000, -0.001); force (0.210, 0.390, 0.225); work (0.005)

Sum of the work: 2.965 eV. Energy above the relaxed shape: 2.980 eV